Enthalpies of isomers, computed (isolated molecules, 298.15 K)

**C8H15BClFN2O2 (±0.011 eV)**

isomer: relative enthalpy (eV)
- OB(O)N1N[C@H](F)[C@H]2CCCCC[C@@]21Cl: 0.215
- OB(O)N1N[C@H](F)[C@@H]2CCCCC[C@]21Cl: 0.116
- OB(O)N1N[C@H](F)[C@@H]2CCCCC[C@@]21Cl: 0.031
- OB(O)N1N[C@H](F)[C@H]2CCCCC[C@]21Cl: 0.000

**C16H16N2O2S (±0.013 eV)**

- O=C(Nc1ccccc1)[C@H]1CCC[C@@H]2Sc3oncc3[C@H]21: 0.161
- O=C(Nc1ccccc1)[C@H]1CCC[C@H]2Sc3oncc3[C@@H]21: 0.106
- O=C(Nc1ccccc1)[C@H]1CCC[C@H]2Sc3oncc3[C@H]21: 0.105
- O=C(Nc1ccccc1)[C@H]1CCC[C@@H]2Sc3oncc3[C@@H]21: 0.000

**C9H7BrOS (±0.02 eV)**

- C=C/C=C(\Br)C(=O)c1cccs1: 0.967
- C=C/C=C(/C(=O)Br)c1cccs1: 0.696
- CSc1ccc2cc(Br)oc2c1: 0.140
- COc1ccc2sc(Br)cc2c1: 0.028
- CSc1cc2ccc(Br)cc2o1: 0.000

**C5H7ClO (±0.007 eV)**

- Cl[C@H]1C[C@H]1[C@H]1CO1: 0.083
- Cl[C@H]1C[C@H]1[C@@H]1CO1: 0.078
- Cl[C@H]1C[C@@H]1[C@H]1CO1: 0.004
- Cl[C@H]1C[C@@H]1[C@@H]1CO1: 0.000

**C8H11NO2 (±0.009 eV)**

- C/N=C(/Cc1ccco1)OC: 0.159
- C/N=C(\Cc1ccco1)OC: 0.000

**C5H8ClNO (±0.008 eV)**

- CC(=O)C/N=C\CCl: 0.181
- CC(=O)C/N=C/CCl: 0.000